Enthalpies of isomers of C5H5NO5 (calculated, gas phase, 298.15 K, machine-learned potential, ±0.9 kJ/mol)

{"isomer": "O=C[C@@H]1C[C@@H]([N+](=O)[O-])OC1=O", "relative_enthalpy_kj_per_mol": 0}
{"isomer": "O=C[C@@H]1C[C@H]([N+](=O)[O-])OC1=O", "relative_enthalpy_kj_per_mol": 2}